Calculated positions (Å), a relaxed molecule. Atoms in the order of the SMILES, hydrogens last

26
C10H11ClO4
O -1.678 0.639 0.413
C -1.623 -0.021 -0.600
O -1.879 0.406 -1.825
C -2.377 1.757 -1.948
C -1.337 2.830 -1.682
O -1.306 3.292 -0.353
O -1.299 -1.307 -0.661
C -0.871 -1.887 0.593
C 0.570 -1.582 0.866
C 0.931 -0.597 1.781
C 2.270 -0.307 2.020
C 3.246 -1.008 1.328
Cl 4.914 -0.651 1.614
C 2.910 -1.994 0.408
C 1.570 -2.276 0.185
H -2.704 1.797 -2.984
H -3.234 1.886 -1.288
H -0.360 2.456 -2.008
H -1.581 3.695 -2.298
H -1.326 2.513 0.214
H -1.512 -1.521 1.389
H -1.029 -2.952 0.450
H 0.161 -0.044 2.301
H 2.554 0.456 2.729
H 3.688 -2.531 -0.116
H 1.299 -3.042 -0.530

SMILES: O=C(OCCO)OCc1ccc(Cl)cc1